Computed positions (Å) and forces (kcal/mol/Å, ±0.2), one bond to hydrogen stretched or pressed. Atoms in the order of the SMILES, hydrogens last

molecule,bond,relaxed length (Å),length (Å),"force on H, away from its neighbour (kcal/mol/Å)",energy above the relaxed shape (kcal/mol)
C#CCCc1cccc(OC)c1,C6–H18,1.081,1.406,-109.0,23.9
C=CCC(=O)/C=C(/O)CF,C9–H19,1.087,1.195,-62.2,3.7
Cc1ccc([C@@H]2CC[C@@H](C)C2=O)cc1,C6–H20,1.098,1.010,81.8,3.3
C#CNC(=O)NCC=C,N3–H11,1.005,0.924,110.7,4.1

C#CCCc1cccc(OC)c1

24
positions, forces
C 0.321 3.889 -3.565 0.3 0.7 -0.8
C -0.011 3.102 -2.715 0.0 -0.1 0.2
C -0.372 2.116 -1.699 0.0 -0.5 0.0
C 0.535 0.878 -1.756 -0.1 0.3 -0.6
C 0.144 -0.133 -0.714 -2.5 1.0 -10.4
C -0.794 -1.129 -1.004 -35.5 -6.1 -84.7
C -1.176 -2.028 -0.022 -4.9 -2.6 -7.2
C -0.642 -1.959 1.264 2.0 2.1 0.4
C 0.291 -0.967 1.553 -0.2 -0.6 0.7
O 0.885 -0.801 2.766 -0.1 0.5 -1.0
C 0.526 -1.712 3.785 -0.1 -0.7 0.0
C 0.678 -0.061 0.564 -1.0 -1.6 1.9
H 0.609 4.589 -4.311 -0.4 -0.5 0.6
H -0.303 2.570 -0.710 -0.1 0.2 0.2
H -1.411 1.813 -1.836 0.3 -0.1 0.0
H 0.467 0.436 -2.751 -0.2 -0.3 1.0
H 1.568 1.190 -1.610 0.6 0.4 0.4
H -1.337 -1.221 -2.298 42.3 7.6 100.2
H -1.897 -2.801 -0.250 0.1 0.1 0.3
H -0.952 -2.672 2.011 -0.2 0.0 -0.7
H -0.541 -1.656 4.008 -0.1 0.1 0.0
H 1.095 -1.421 4.660 0.2 0.1 0.2
H 0.784 -2.736 3.507 -0.1 0.1 0.0
H 1.409 0.695 0.820 -0.1 0.0 -0.7

C=CCC(=O)/C=C(/O)CF

19
positions, forces
C -0.533 1.384 -2.943 0.2 0.2 -0.3
C -0.793 1.655 -1.666 0.1 0.1 0.4
C -1.611 0.777 -0.766 -0.4 -0.9 -0.4
C -0.775 0.254 0.390 -0.5 0.3 0.1
O -0.975 0.642 1.535 0.1 0.3 -0.5
C 0.266 -0.705 0.053 0.5 0.3 0.1
C 1.065 -1.239 0.996 -1.3 -1.1 1.7
O 2.006 -2.129 0.650 -0.1 0.1 -0.2
C 0.988 -0.913 2.467 -49.5 -15.7 22.4
F 1.973 -1.653 3.125 -1.9 1.1 -0.8
H -0.923 0.494 -3.419 -0.1 -0.3 -0.1
H 0.068 2.048 -3.548 0.0 0.1 0.0
H -0.390 2.556 -1.217 0.0 -0.1 0.0
H -2.442 1.331 -0.334 -0.1 0.2 0.2
H -2.002 -0.068 -1.337 0.3 0.4 0.2
H 0.412 -0.998 -0.977 0.0 0.0 0.0
H 2.474 -2.393 1.452 -0.1 0.0 0.0
H 1.170 0.141 2.653 -2.1 -1.1 1.2
H -0.074 -1.210 2.927 55.0 16.0 -24.3

Cc1ccc([C@@H]2CC[C@@H](C)C2=O)cc1

30
positions, forces
C -4.733 -0.689 1.332 0.0 0.6 0.1
C -3.351 -0.413 0.811 0.4 0.1 0.0
C -2.683 -1.335 0.013 -0.4 0.1 0.4
C -1.409 -1.070 -0.483 0.7 0.2 -0.1
C -0.765 0.130 -0.193 -1.1 -2.2 1.2
C 0.616 0.440 -0.704 3.3 -65.6 39.3
C 1.312 -0.594 -1.591 0.2 -1.6 0.7
C 2.791 -0.208 -1.501 0.0 -0.1 0.4
C 2.988 0.102 -0.019 0.2 0.1 -0.2
C 4.180 0.963 0.350 0.6 -0.1 0.0
C 1.656 0.717 0.394 0.6 -2.0 1.6
O 1.467 1.346 1.404 0.0 0.4 -0.4
C -1.438 1.063 0.602 0.5 -0.2 -0.8
C -2.705 0.792 1.096 -0.4 -0.8 -0.4
H -4.954 -1.754 1.313 0.0 -0.3 -0.1
H -5.487 -0.182 0.727 0.1 -0.1 0.0
H -4.843 -0.336 2.356 -0.1 -0.1 0.0
H -3.158 -2.279 -0.224 -0.2 -0.1 -0.1
H -0.926 -1.812 -1.102 -0.2 0.2 0.2
H 0.577 1.309 -1.218 -3.9 70.1 -41.9
H 0.927 -0.604 -2.609 -0.1 0.2 0.0
H 1.179 -1.593 -1.171 0.2 0.0 -0.4
H 2.981 0.693 -2.091 0.0 -0.1 0.0
H 3.457 -0.989 -1.863 -0.1 0.1 -0.1
H 3.038 -0.849 0.527 0.0 0.2 -0.1
H 4.163 1.203 1.411 0.0 0.0 0.0
H 4.160 1.900 -0.208 -0.1 -0.1 0.2
H 5.115 0.452 0.121 -0.3 0.2 0.0
H -0.953 1.997 0.848 0.0 0.2 0.3
H -3.202 1.526 1.717 -0.2 0.5 0.3

C#CNC(=O)NCC=C

17
positions, forces
C -0.175 3.181 1.036 0.1 -0.5 0.3
C -0.007 2.106 1.556 -0.2 2.0 -1.7
N 0.187 0.885 2.076 12.9 15.3 -105.5
C 0.530 -0.256 1.342 0.3 -0.7 -1.8
O 0.652 -1.325 1.903 -0.1 0.8 0.0
N 0.718 -0.034 0.020 -0.2 0.4 0.1
C 0.917 -1.130 -0.895 0.6 -0.3 0.0
C -0.308 -1.508 -1.677 -0.1 -0.1 -0.1
C -1.521 -0.990 -1.504 0.3 0.3 0.4
H -0.319 4.139 0.602 0.0 -0.3 0.1
H 0.080 0.742 2.983 -13.0 -16.6 108.7
H 0.501 0.879 -0.343 0.1 -0.1 -0.1
H 1.725 -0.877 -1.583 -0.2 -0.1 0.0
H 1.254 -1.979 -0.300 -0.2 0.2 -0.2
H -0.152 -2.270 -2.432 0.0 0.1 0.1
H -1.713 -0.234 -0.754 0.0 -0.2 -0.3
H -2.356 -1.319 -2.105 -0.2 0.0 0.0